# Computed effects of one substituent (isolated molecules, 298.15 K, ±2 kJ/mol)

## Bond dissociation enthalpy

| substituent | molecule | product | bond dissociation enthalpy (kJ/mol) |
| --- | --- | --- | --- |
| fluoro | O=C(CO)Nc1cccc(F)c1 | O=C(CO)Nc1[c]c(F)ccc1 + [H] | 485 |
| acetyl | CC(=O)c1cccc(NC(=O)CO)c1 | CC(=O)c1[c]c(NC(=O)CO)ccc1 + [H] | 470 |
| hydroxymethyl | O=C(CO)Nc1cccc(CO)c1 | O=C(CO)Nc1[c]c(CO)ccc1 + [H] | 476 |
| isopropyl | CC(C)c1cccc(NC(=O)CO)c1 | CC(C)c1[c]c(NC(=O)CO)ccc1 + [H] | 472 |
| trifluoromethyl | O=C(CO)Nc1cccc(C(F)(F)F)c1 | O=C(CO)Nc1[c]c(C(F)(F)F)ccc1 + [H] | 480 |
| mercapto | O=C(CO)Nc1cccc(S)c1 | O=C(CO)Nc1[c]c(S)ccc1 + [H] | 474 |
| ethyl | CCc1cccc(NC(=O)CO)c1 | CCc1[c]c(NC(=O)CO)ccc1 + [H] | 473 |
| nitro | O=C(CO)Nc1cccc([N+](=O)[O-])c1 | O=C(CO)Nc1[c]c([N+](=O)[O-])ccc1 + [H] | 486 |
| acetoxy | CC(=O)Oc1cccc(NC(=O)CO)c1 | CC(=O)Oc1[c]c(NC(=O)CO)ccc1 + [H] | 476 |
| methylsulfonyl | CS(=O)(=O)c1cccc(NC(=O)CO)c1 | CS(=O)(=O)c1[c]c(NC(=O)CO)ccc1 + [H] | 482 |
| carbamoyl | NC(=O)c1cccc(NC(=O)CO)c1 | NC(=O)c1[c]c(NC(=O)CO)ccc1 + [H] | 461 |
| vinyl | C=Cc1cccc(NC(=O)CO)c1 | C=Cc1[c]c(NC(=O)CO)ccc1 + [H] | 473 |
| cyclopropyl | O=C(CO)Nc1cccc(C2CC2)c1 | O=C(CO)Nc1[c]c(C2CC2)ccc1 + [H] | 472 |
| hydroxy | O=C(CO)Nc1cccc(O)c1 | O=C(CO)Nc1[c]c(O)ccc1 + [H] | 476 |
| H | O=C(CO)Nc1ccccc1 | O=C(CO)Nc1[c]cccc1 + [H] | 474 |
| formyl | O=Cc1cccc(NC(=O)CO)c1 | O=Cc1[c]c(NC(=O)CO)ccc1 + [H] | 479 |
| chloro | O=C(CO)Nc1cccc(Cl)c1 | O=C(CO)Nc1[c]c(Cl)ccc1 + [H] | 482 |
| tert-butyl | CC(C)(C)c1cccc(NC(=O)CO)c1 | CC(C)(C)c1[c]c(NC(=O)CO)ccc1 + [H] | 470 |
| dimethylamino | CN(C)c1cccc(NC(=O)CO)c1 | CN(C)c1[c]c(NC(=O)CO)ccc1 + [H] | 467 |
| methoxycarbonyl | COC(=O)c1cccc(NC(=O)CO)c1 | COC(=O)c1[c]c(NC(=O)CO)ccc1 + [H] | 479 |

| substituent | molecule | product | bond dissociation enthalpy (kJ/mol) |
| --- | --- | --- | --- |
| nitro | C#CC(O)C(=O)C[N+](=O)[O-] | C#CC([O])C(=O)C[N+](=O)[O-] + [H] | 454 |
| H | C#CC(O)C(C)=O | C#CC([O])C(C)=O + [H] | 454 |
| propynyl | C#CC(O)C(=O)CC#CC | C#CC([O])C(=O)CC#CC + [H] | 455 |
| isopropenyl | C#CC(O)C(=O)CC(=C)C | C#CC([O])C(=O)CC(=C)C + [H] | 454 |
| 4-fluorophenyl | C#CC(O)C(=O)Cc1ccc(F)cc1 | C#CC([O])C(=O)Cc1ccc(F)cc1 + [H] | 452 |
| benzyl | C#CC(O)C(=O)CCc1ccccc1 | C#CC([O])C(=O)CCc1ccccc1 + [H] | 453 |

## Proton affinity

| substituent | molecule | product | proton affinity (kJ/mol) |
| --- | --- | --- | --- |
| 4-(trifluoromethyl)phenyl | O=C(c1ccc(C(F)(F)F)cc1)C1CO1 | [OH+]=C(c1ccc(C(F)(F)F)cc1)C1CO1 | 852 |
| methoxycarbonyl | COC(=O)C(=O)C1CO1 | COC(=O)C(=[OH+])C1CO1 | 791 |
| chloromethyl | O=C(CCl)C1CO1 | [OH+]=C(CCl)C1CO1 | 796 |
| isopropyl | CC(C)C(=O)C1CO1 | CC(C)C(=[OH+])C1CO1 | 839 |
| tert-butyl | CC(C)(C)C(=O)C1CO1 | CC(C)(C)C(=[OH+])C1CO1 | 854 |
| dihydroxyboryl | O=C(B(O)O)C1CO1 | OB(O)C(=[OH+])C1CO1 | 826 |
| methylsulfonyl | CS(=O)(=O)C(=O)C1CO1 | CS(=O)(=O)C(=[OH+])C1CO1 | 761 |
| ethynyl | C#CC(=O)C1CO1 | C#CC(=[OH+])C1CO1 | 807 |
| silyl | O=C([SiH3])C1CO1 | [OH+]=C([SiH3])C1CO1 | 814 |
| allyl | C=CCC(=O)C1CO1 | C=CCC(=[OH+])C1CO1 | 832 |
| 4-aminophenyl | Nc1ccc(C(=O)C2CO2)cc1 | Nc1ccc(C(=[OH+])C2CO2)cc1 | 939 |
| acetyl | CC(=O)C(=O)C1CO1 | CC(=O)C(=[OH+])C1CO1 | 786 |
| dimethylamino | CN(C)C(=O)C1CO1 | CN(C)C(=[OH+])C1CO1 | 922 |
| fluoro | O=C(F)C1CO1 | [OH+]=C(F)C1CO1 | 725 |
| methylthio | CSC(=O)C1CO1 | CSC(=[OH+])C1CO1 | 838 |
| 4-pyridyl | O=C(c1ccncc1)C1CO1 | [OH+]=C(c1ccncc1)C1CO1 | 840 |
| trimethylsilyl | C[Si](C)(C)C(=O)C1CO1 | C[Si](C)(C)C(=[OH+])C1CO1 | 857 |
| methoxymethyl | COCC(=O)C1CO1 | COCC(=[OH+])C1CO1 | 843 |
| vinyl | C=CC(=O)C1CO1 | C=CC(=[OH+])C1CO1 | 840 |
| 2-thienyl | O=C(c1cccs1)C1CO1 | [OH+]=C(c1cccs1)C1CO1 | 885 |